Bond dissociation enthalpies (computed, isolated molecules, 298.15 K, from a machine-learned potential, ±0.5 kcal/mol)

NCC1CCN(C=O)C1

bond: radicals formed | bond dissociation enthalpy (kcal/mol)
C-N: amino radical, [NH2] + [CH2]C1CCN(C=O)C1 | 85.9
C-C: [CH2]N + O=CN1C[CH]CC1 | 81.5
C-N: NCC1CC[N]C1 + formyl radical, [CH]=O | 92.7
N-H: [NH]CC1CCN(C=O)C1 + hydrogen atom, [H] | 99.8
C-H: N[CH]C1CCN(C=O)C1 + hydrogen atom, [H] | 92.2
C-H: NC[C]1CCN(C=O)C1 + hydrogen atom, [H] | 97.7
C-H: NCC1[CH]CN(C=O)C1 + hydrogen atom, [H] | 99.4
C-H: NCC1C[CH]N(C=O)C1 + hydrogen atom, [H] | 91.4
C-H: NCC1CCN([C]=O)C1 + hydrogen atom, [H] | 94.0
C-H: NCC1[CH]N(C=O)CC1 + hydrogen atom, [H] | 90.9

NCCC(=O)Nc1cccc(C(N)=O)c1

C-N: amino radical, [NH2] + [CH2]CC(=O)Nc1cccc(C(N)=O)c1 | 89.3
C-C: [CH2]N + [CH2]C(=O)Nc1cccc(C(N)=O)c1 | 81.8
C-C: [CH2]CN + NC(=O)c1cccc(N[C]=O)c1 | 91.5
C-N: NCC[C]=O + [NH]c1cccc(C(N)=O)c1 | 86.7
C-N: [NH]C(=O)CCN + NC(=O)c1c[c]ccc1 | 113.1
C-C: NCCC(=O)Nc1c[c]ccc1 + N[C]=O | 101.1
C-N: NCCC(=O)Nc1cccc([C]=O)c1 + amino radical, [NH2] | 98.2
N-H: [NH]CCC(=O)Nc1cccc(C(N)=O)c1 + hydrogen atom, [H] | 100.9
C-H: N[CH]CC(=O)Nc1cccc(C(N)=O)c1 + hydrogen atom, [H] | 93.4
C-H: NC[CH]C(=O)Nc1cccc(C(N)=O)c1 + hydrogen atom, [H] | 96.7
N-H: NCCC(=O)[N]c1cccc(C(N)=O)c1 + hydrogen atom, [H] | 98.7
C-H: NCCC(=O)Nc1[c]ccc(C(N)=O)c1 + hydrogen atom, [H] | 113.4
C-H: NCCC(=O)Nc1c[c]cc(C(N)=O)c1 + hydrogen atom, [H] | 112.6
C-H: NCCC(=O)Nc1cc[c]c(C(N)=O)c1 + hydrogen atom, [H] | 111.4
N-H: [NH]C(=O)c1cccc(NC(=O)CCN)c1 + hydrogen atom, [H] | 110.7
C-H: NCCC(=O)Nc1[c]c(C(N)=O)ccc1 + hydrogen atom, [H] | 109.8

C=C(C)N1C(=O)CC(=O)NC1=O

C-C: C=[C]N1C(=O)CC(=O)NC1=O + methyl radical, [CH3] | 103.1
C-N: C=[C]C + O=C1CC(=O)NC(=O)[N]1 | 112.1
C-H: [CH]=C(C)N1C(=O)CC(=O)NC1=O + hydrogen atom, [H] | 113.9
C-H: [CH2]C(=C)N1C(=O)CC(=O)NC1=O + hydrogen atom, [H] | 90.0
C-H: C=C(C)N1C(=O)[CH]C(=O)NC1=O + hydrogen atom, [H] | 91.6
N-H: C=C(C)N1C(=O)CC(=O)[N]C1=O + hydrogen atom, [H] | 119.1

CCC1CC(Cc2ccccc2)CCC1S

C-C: methyl radical, [CH3] + [CH2]C1CC(Cc2ccccc2)CCC1S | 89.1
C-C: ethyl radical, [CH2]C + SC1[CH]CC(Cc2ccccc2)CC1 | 86.8
C-C: CCC1C[CH]CCC1S + benzyl radical, [CH2]c1ccccc1 | 77.8
C-C: [CH2]C1CCC(S)C(CC)C1 + phenyl radical, [c]1ccccc1 | 103.9
C-S: CCC1[CH]CCC(Cc2ccccc2)C1 + sulfanyl radical, [SH] | 74.5
C-H: [CH2]CC1CC(Cc2ccccc2)CCC1S + hydrogen atom, [H] | 101.2
C-H: C[CH]C1CC(Cc2ccccc2)CCC1S + hydrogen atom, [H] | 98.7
C-H: CC[C]1CC(Cc2ccccc2)CCC1S + hydrogen atom, [H] | 97.2
C-H: CCC1[CH]C(Cc2ccccc2)CCC1S + hydrogen atom, [H] | 99.5
C-H: CCC1C[C](Cc2ccccc2)CCC1S + hydrogen atom, [H] | 98.0
C-H: CCC1CC([CH]c2ccccc2)CCC1S + hydrogen atom, [H] | 89.0
C-H: CCC1CC(Cc2[c]cccc2)CCC1S + hydrogen atom, [H] | 112.7
C-H: CCC1CC(Cc2c[c]ccc2)CCC1S + hydrogen atom, [H] | 113.9
C-H: CCC1CC(Cc2cc[c]cc2)CCC1S + hydrogen atom, [H] | 113.3
C-H: CCC1CC(Cc2ccccc2)[CH]CC1S + hydrogen atom, [H] | 99.3
C-H: CCC1CC(Cc2ccccc2)C[CH]C1S + hydrogen atom, [H] | 99.0
C-H: CCC1CC(Cc2ccccc2)CC[C]1S + hydrogen atom, [H] | 93.4
S-H: CCC1CC(Cc2ccccc2)CCC1[S] + hydrogen atom, [H] | 87.0

C=CCC#CCOC(C)=O

C-C: vinyl radical, [CH]=C + [CH2]C#CCOC(C)=O | 89.3
C-C: allyl radical, [CH2]C=C + [C]#CCOC(C)=O | 110.7
C-C: [C]#CCC=C + [CH2]OC(C)=O | 121.2
C-O: [CH2]C#CCC=C + CC([O])=O | 74.5
C-O: C=CCC#CC[O] + acetyl radical, C[C]=O | 99.9
C-C: C=CCC#CCO[C]=O + methyl radical, [CH3] | 93.9
C-H: [CH]=CCC#CCOC(C)=O + hydrogen atom, [H] | 112.1
C-H: C=[C]CC#CCOC(C)=O + hydrogen atom, [H] | 108.6
C-H: C=C[CH]C#CCOC(C)=O + hydrogen atom, [H] | 78.9
C-H: C=CCC#C[CH]OC(C)=O + hydrogen atom, [H] | 87.3
C-H: [CH2]C(=O)OCC#CCC=C + hydrogen atom, [H] | 98.6

COc1ccc(C=CC(=O)CCl)cc1

C-O: methyl radical, [CH3] + [O]c1ccc(C=CC(=O)CCl)cc1 | 62.9
C-O: methoxy radical, C[O] + O=C(C=Cc1cc[c]cc1)CCl | 102.9
C-C: COc1cc[c]cc1 + [CH]=CC(=O)CCl | 120.2
C-C: [CH]=Cc1ccc(OC)cc1 + O=[C]CCl | 97.9
C-C: COc1ccc(C=C[C]=O)cc1 + [CH2]Cl | 79.2
C-Cl: [CH2]C(=O)C=Cc1ccc(OC)cc1 + chlorine atom, [Cl] | 75.9
C-H: [CH2]Oc1ccc(C=CC(=O)CCl)cc1 + hydrogen atom, [H] | 98.0
C-H: COc1[c]cc(C=CC(=O)CCl)cc1 + hydrogen atom, [H] | 112.9
C-H: COc1c[c]c(C=CC(=O)CCl)cc1 + hydrogen atom, [H] | 113.1
C-H: COc1ccc([C]=CC(=O)CCl)cc1 + hydrogen atom, [H] | 103.8
C-H: COc1ccc(C=[C]C(=O)CCl)cc1 + hydrogen atom, [H] | 110.0
C-H: COc1ccc(C=CC(=O)[CH]Cl)cc1 + hydrogen atom, [H] | 89.5

c1cnc(C2CC2)c(C2CC2)c1

C-C: [c]1ncccc1C1CC1 + [CH]1CC1 | 108.4
C-C: [c]1cccnc1C1CC1 + [CH]1CC1 | 111.8
C-H: [c]1cnc(C2CC2)c(C2CC2)c1 + hydrogen atom, [H] | 113.4
C-H: [c]1ccc(C2CC2)c(C2CC2)n1 + hydrogen atom, [H] | 107.0
C-H: c1cnc([C]2CC2)c(C2CC2)c1 + hydrogen atom, [H] | 100.7
C-H: [CH]1CC1c1ncccc1C1CC1 + hydrogen atom, [H] | 108.8
C-H: c1cnc(C2CC2)c([C]2CC2)c1 + hydrogen atom, [H] | 97.3
C-H: [CH]1CC1c1cccnc1C1CC1 + hydrogen atom, [H] | 108.8
C-H: [c]1ccnc(C2CC2)c1C1CC1 + hydrogen atom, [H] | 111.8

Nc1cc([N+](=O)[O-])nc(Cl)n1

C-N: amino radical, [NH2] + O=[N+]([O-])c1c[c]nc(Cl)n1 | 111.9
C-Cl: Nc1cc([N+](=O)[O-])n[c]n1 + chlorine atom, [Cl] | 93.5
N-H: [NH]c1cc([N+](=O)[O-])nc(Cl)n1 + hydrogen atom, [H] | 104.2
C-H: Nc1[c]c([N+](=O)[O-])nc(Cl)n1 + hydrogen atom, [H] | 117.3
C-N: Nc1c[c]nc(Cl)n1 + O=[N+][O-] | 64.9